**Vibrations (calculated, isolated molecules, harmonic)**

N#Cc1ccc(C2CC2)cn1, C9H8N2

Frequencies (harmonic, cm-1): 53, 93, 128, 196, 206, 332, 341, 407, 479, 502, 557, 572, 659, 666, 769, 790, 830, 834, 857, 914, 926, 962, 989, 1042, 1055, 1072, 1080, 1133, 1150, 1199, 1207, 1236, 1256, 1293, 1323, 1384, 1443, 1478, 1512, 1524, 1606, 1641, 2285, 3146, 3150, 3168, 3178, 3184, 3216, 3234, 3247
Zero-point energy: 392 kJ/mol
Entropy at 298.15 K (vibrations below 60 cm^-1 counted as 60): 396.2 J/(mol K)
Rotational constants (GHz): 4.226, 0.567, 0.520

C#C[C@@H]1CC[C@@H]2CCCC[C@@]2(NN)N1, C11H19N3

Frequencies (harmonic, cm-1): 81, 108, 120, 170, 172, 212, 243, 291, 307, 317, 338, 356, 383, 406, 416, 475, 496, 511, 558, 576, 594, 650, 659, 685, 711, 728, 793, 817, 838, 863, 870, 912, 928, 930, 952, 977, 1001, 1027, 1031, 1066, 1101, 1106, 1130, 1136, 1160, 1177, 1184, 1191, 1205, 1236, 1285, 1294, 1300, 1306, 1324, 1339, 1359, 1371, 1376, 1379, 1388, 1394, 1397, 1408, 1474, 1481, 1488, 1489, 1492, 1501, 1505, 1540, 1666, 2155, 3005, 3014, 3028, 3029, 3034, 3043, 3043, 3054, 3072, 3073, 3075, 3088, 3094, 3103, 3424, 3457, 3523, 3560, 3573
Zero-point energy: 779 kJ/mol
Entropy at 298.15 K (vibrations below 60 cm^-1 counted as 60): 456.5 J/(mol K)
Rotational constants (GHz): 1.158, 0.608, 0.498